# Conformers (calculated, gas phase, atoms numbered as in the SMILES, hydrogens last, from a machine-learned potential, ±0.4 kJ/mol)

## CC(=O)[C@@H]1C[N@]1[S@@](C)=O

{"conformer": "1", "shape": "C1-C2-C4-C5 -31°; C5-N6-S7-C8 -153°", "delta_e_kj_per_mol": 0.00}
{"conformer": "2", "shape": "C1-C2-C4-C5 -178°; C5-N6-S7-C8 116°", "delta_e_kj_per_mol": 8.38}

## C[Si](C)(CNCN)O[C@@H]1[C@@H](C(N)=O)CC[C@@H]1N

{"conformer": "1", "shape": "C1-Si2-C4-N5 173°; Si2-C4-N5-C6 164°; C4-N5-C6-N7 -175°; N5-C6-N7-H29 170°; C1-Si2-O8-C9 -67°; hydrogen bond N12-H···N5 1.99 Å", "delta_e_kj_per_mol": 0.00}
{"conformer": "2", "shape": "C1-Si2-C4-N5 173°; Si2-C4-N5-C6 172°; C4-N5-C6-N7 64°; N5-C6-N7-H29 -83°; C1-Si2-O8-C9 -97°; hydrogen bond N12-H···N5 2.24 Å", "delta_e_kj_per_mol": 7.44}
{"conformer": "3", "shape": "C1-Si2-C4-N5 -163°; Si2-C4-N5-C6 -78°; C4-N5-C6-N7 -172°; N5-C6-N7-H29 163°; C1-Si2-O8-C9 -176°; hydrogen bond N7-H···O13 2.13 Å", "delta_e_kj_per_mol": 11.18}
{"conformer": "4", "shape": "C1-Si2-C4-N5 65°; Si2-C4-N5-C6 174°; C4-N5-C6-N7 180°; N5-C6-N7-H29 68°; C1-Si2-O8-C9 81°", "delta_e_kj_per_mol": 12.59}
{"conformer": "5", "shape": "C1-Si2-C4-N5 -48°; Si2-C4-N5-C6 174°; C4-N5-C6-N7 -60°; N5-C6-N7-H29 58°; C1-Si2-O8-C9 -55°", "delta_e_kj_per_mol": 23.20}

## C[Si](C)(CNCN)O[C@@H]1[C@@H](N)CC[C@H]1C(N)=O

{"conformer": "1", "shape": "C1-Si2-C4-N5 -180°; Si2-C4-N5-C6 -171°; C4-N5-C6-N7 -180°; N5-C6-N7-H29 52°; C1-Si2-O8-C9 58°; hydrogen bond N16-H···N5 2.01 Å", "delta_e_kj_per_mol": 0.00}
{"conformer": "2", "shape": "C1-Si2-C4-N5 -45°; Si2-C4-N5-C6 -177°; C4-N5-C6-N7 -75°; N5-C6-N7-H29 -50°; C1-Si2-O8-C9 45°; hydrogen bond N5-H···O17 2.15 Å", "delta_e_kj_per_mol": 6.31}
{"conformer": "3", "shape": "C1-Si2-C4-N5 -89°; Si2-C4-N5-C6 -87°; C4-N5-C6-N7 -65°; N5-C6-N7-H29 -139°; C1-Si2-O8-C9 -8°; hydrogen bond N16-H···N5 2.03 Å", "delta_e_kj_per_mol": 6.56}
{"conformer": "4", "shape": "C1-Si2-C4-N5 53°; Si2-C4-N5-C6 176°; C4-N5-C6-N7 180°; N5-C6-N7-H29 -69°; C1-Si2-O8-C9 50°; hydrogen bond N16-H···N11 2.12 Å", "delta_e_kj_per_mol": 7.31}
{"conformer": "5", "shape": "C1-Si2-C4-N5 50°; Si2-C4-N5-C6 172°; C4-N5-C6-N7 -75°; N5-C6-N7-H29 71°; C1-Si2-O8-C9 -100°; hydrogen bond N7-H···O17 2.26 Å", "delta_e_kj_per_mol": 11.01}

## C[Si](C)(CNCN)O[C@@H]1[C@H](N)CC[C@@H]1C(N)=O

{"conformer": "1", "shape": "C1-Si2-C4-N5 -56°; Si2-C4-N5-C6 175°; C4-N5-C6-N7 76°; N5-C6-N7-H29 81°; C1-Si2-O8-C9 23°; hydrogen bond N11-H···O17 2.18 Å; hydrogen bond N16-H···N5 2.05 Å", "delta_e_kj_per_mol": 0.00}
{"conformer": "2", "shape": "C1-Si2-C4-N5 176°; Si2-C4-N5-C6 177°; C4-N5-C6-N7 -175°; N5-C6-N7-H29 171°; C1-Si2-O8-C9 -47°; hydrogen bond N11-H···N5 2.22 Å; hydrogen bond N16-H···N11 2.08 Å", "delta_e_kj_per_mol": 2.46}
{"conformer": "3", "shape": "C1-Si2-C4-N5 -130°; Si2-C4-N5-C6 -70°; C4-N5-C6-N7 -176°; N5-C6-N7-H29 168°; C1-Si2-O8-C9 -14°; hydrogen bond N16-H···N5 2.07 Å", "delta_e_kj_per_mol": 8.41}
{"conformer": "4", "shape": "C1-Si2-C4-N5 60°; Si2-C4-N5-C6 -177°; C4-N5-C6-N7 76°; N5-C6-N7-H29 49°; C1-Si2-O8-C9 -30°; hydrogen bond N5-H···N11 2.20 Å", "delta_e_kj_per_mol": 8.74}
{"conformer": "5", "shape": "C1-Si2-C4-N5 49°; Si2-C4-N5-C6 176°; C4-N5-C6-N7 -77°; N5-C6-N7-H29 67°; C1-Si2-O8-C9 8°", "delta_e_kj_per_mol": 11.21}

## C[Si](C)(CNCN)O[C@H]1[C@@H](C(N)=O)CC[C@@H]1N

{"conformer": "1", "shape": "C1-Si2-C4-N5 -59°; Si2-C4-N5-C6 180°; C4-N5-C6-N7 -180°; N5-C6-N7-H29 -53°; C1-Si2-O8-C9 44°; hydrogen bond N12-H···N5 2.09 Å", "delta_e_kj_per_mol": 0.00}
{"conformer": "2", "shape": "C1-Si2-C4-N5 -169°; Si2-C4-N5-C6 -149°; C4-N5-C6-N7 165°; N5-C6-N7-H29 170°; C1-Si2-O8-C9 113°; hydrogen bond N5-H···O13 2.11 Å; hydrogen bond N12-H···N7 2.12 Å", "delta_e_kj_per_mol": 2.26}
{"conformer": "3", "shape": "C1-Si2-C4-N5 57°; Si2-C4-N5-C6 -170°; C4-N5-C6-N7 74°; N5-C6-N7-H29 67°; C1-Si2-O8-C9 -177°; hydrogen bond N5-H···O13 2.06 Å", "delta_e_kj_per_mol": 11.36}
{"conformer": "4", "shape": "C1-Si2-C4-N5 64°; Si2-C4-N5-C6 179°; C4-N5-C6-N7 60°; N5-C6-N7-H29 -146°; C1-Si2-O8-C9 -170°; hydrogen bond N12-H···O8 1.96 Å", "delta_e_kj_per_mol": 14.08}
{"conformer": "5", "shape": "C1-Si2-C4-N5 165°; Si2-C4-N5-C6 56°; C4-N5-C6-N7 -98°; N5-C6-N7-H29 53°; C1-Si2-O8-C9 -46°; hydrogen bond N12-H···O8 1.99 Å; hydrogen bond N17-H···N5 2.17 Å", "delta_e_kj_per_mol": 15.38}

## COC/C=C\C(=O)CC(C)C

{"conformer": "1", "shape": "C1-O2-C3-C4 -179°; O2-C3-C4-C5 177°; C4-C5-C6-O7 3°; C5-C6-C8-C9 173°; C6-C8-C9-C10 168°", "delta_e_kj_per_mol": 0.00}
{"conformer": "2", "shape": "C1-O2-C3-C4 179°; O2-C3-C4-C5 173°; C4-C5-C6-O7 7°; C5-C6-C8-C9 68°; C6-C8-C9-C10 58°", "delta_e_kj_per_mol": 1.68}
{"conformer": "3", "shape": "C1-O2-C3-C4 -76°; O2-C3-C4-C5 169°; C4-C5-C6-O7 9°; C5-C6-C8-C9 172°; C6-C8-C9-C10 167°", "delta_e_kj_per_mol": 4.71}
{"conformer": "4", "shape": "C1-O2-C3-C4 -74°; O2-C3-C4-C5 149°; C4-C5-C6-O7 24°; C5-C6-C8-C9 63°; C6-C8-C9-C10 58°", "delta_e_kj_per_mol": 6.24}
{"conformer": "5", "shape": "C1-O2-C3-C4 180°; O2-C3-C4-C5 178°; C4-C5-C6-O7 2°; C5-C6-C8-C9 -94°; C6-C8-C9-C10 60°", "delta_e_kj_per_mol": 6.47}